Computed reaction thermochemistry (isolated molecules, 298.15 K, from a machine-learned potential, ±3 kJ/mol):

reaction: heat of reaction (kJ/mol)
O=C1CCC(O)CC1Br ⇌ O=C1CCC=CC1Br + water, O: 41
O=C1CCC(O)CC1Br + hydroxylamine, NO ⇌ ON=C1CCC(O)CC1Br + water, O: -51